Table of single atoms of O, O22, calculated:

Start (Å):
O -2.59 -1.74 0.01
O -1.39 -1.72 0.08
O -0.16 -1.68 -0.05
O 1.16 -1.81 -0.04
O 2.30 -1.71 0.03
O 2.60 -0.70 -0.01
O 2.57 0.73 -0.02
O 2.59 1.68 0.12
O 1.38 1.74 0.01
O 0.21 1.76 -0.05
O -1.01 1.71 0.06
O -2.31 1.71 0.02
O -2.58 0.80 -0.03
O -2.57 -0.58 -0.02
O -2.56 -1.61 -1.18
O -2.64 -1.82 -2.67
O -2.54 1.65 -1.35
O -2.58 1.75 -2.67
O 2.59 -1.70 -1.24
O 2.62 -1.78 -2.57
O 2.63 1.72 -1.19
O 2.55 1.75 -2.52

Relaxed: O3, 9 O2 and O
Energy released: 2348 kcal/mol, ±2%

Relaxed positions (Å):
O (-3.75, -1.76, -0.29); O (-0.61, -1.55, 0.08); O (0.16, -0.87, -0.55); O (2.85, -1.98, 0.15); O (3.94, -2.60, 0.34); O (4.98, -2.13, -0.23); O (4.56, 0.21, 1.65); O (4.08, 1.31, 1.51); O (1.29, 1.17, 1.17); O (-1.74, 1.86, -0.30); O (-1.71, 1.56, 0.86); O (-4.52, 3.42, 0.57); O (-4.94, 2.32, 0.83); O (-3.91, -0.60, -0.00); O (-2.04, -0.53, -2.75); O (-1.26, 0.30, -3.16); O (-4.63, 1.50, -2.25); O (-3.96, 2.43, -2.62); O (3.51, -2.64, -2.85); O (2.79, -2.59, -3.82); O (2.85, 0.90, -1.32); O (2.34, 0.41, -2.29)